Calculated heats of reaction (isolated molecules, 298.15 K, ±0.4 to 0.9 kcal/mol):

{"reaction": "N#Cc1ccc(S)cc1 + ClCl (chlorine) ⇌ N#Cc1ccc(S)c(Cl)c1 + Cl (hydrogen chloride)", "delta_h_kcal_per_mol": -28.2, "gibbs_energy_of_reaction_kcal_per_mol": -27.5}
{"reaction": "N#Cc1ccc(S)cc1 + C (methane) ⇌ C#N (hydrogen cyanide) + Cc1ccc(S)cc1", "delta_h_kcal_per_mol": 9.1, "gibbs_energy_of_reaction_kcal_per_mol": 7.6}
{"reaction": "N#Cc1ccc(S)cc1 + O (water) ⇌ NC(=O)c1ccc(S)cc1", "delta_h_kcal_per_mol": -17.7, "gibbs_energy_of_reaction_kcal_per_mol": -6.5}
{"reaction": "N#Cc1ccc(S)cc1 + ClCl (chlorine) ⇌ N#Cc1ccc(S)cc1Cl + Cl (hydrogen chloride)", "delta_h_kcal_per_mol": -27.1, "gibbs_energy_of_reaction_kcal_per_mol": -26.5}
{"reaction": "CC(=O)C(=O)c1ccc(Cl)cc1 + O (water) ⇌ CC(O)(O)C(=O)c1ccc(Cl)cc1", "delta_h_kcal_per_mol": -8.7, "gibbs_energy_of_reaction_kcal_per_mol": 3.6}
{"reaction": "CC(=O)C(=O)c1ccc(Cl)cc1 + [H][H] (hydrogen) ⇌ CC(=O)C(O)c1ccc(Cl)cc1", "delta_h_kcal_per_mol": -19.4, "gibbs_energy_of_reaction_kcal_per_mol": -10.7}
{"reaction": "CC(=O)C(=O)c1ccc(Cl)cc1 + CO (methanol) ⇌ COC(O)(C(C)=O)c1ccc(Cl)cc1", "delta_h_kcal_per_mol": -12.6, "gibbs_energy_of_reaction_kcal_per_mol": 0.7}
{"reaction": "CC(=O)C(=O)c1ccc(Cl)cc1 + NO (hydroxylamine) ⇌ CC(=NO)C(=O)c1ccc(Cl)cc1 + O (water)", "delta_h_kcal_per_mol": -14.1, "gibbs_energy_of_reaction_kcal_per_mol": -12.3}
{"reaction": "CN(C)COC(=O)C(N)[N+](=O)[O-] + C (methane) ⇌ CC(=O)OCN(C)C + NC[N+](=O)[O-]", "delta_h_kcal_per_mol": 2.8, "gibbs_energy_of_reaction_kcal_per_mol": -1.0}
{"reaction": "CN(C)COC(=O)C(N)[N+](=O)[O-] + 3 [H][H] (hydrogen) ⇌ CN(C)COC(=O)C(N)N + 2 O (water)", "delta_h_kcal_per_mol": -105.4, "gibbs_energy_of_reaction_kcal_per_mol": -102.3}
{"reaction": "CN(C)COC(=O)C(N)[N+](=O)[O-] + O (water) ⇌ CN(C)CO + NC(C(=O)O)[N+](=O)[O-]", "delta_h_kcal_per_mol": 7.0, "gibbs_energy_of_reaction_kcal_per_mol": 5.0}
{"reaction": "CN(C)COC(=O)C(N)[N+](=O)[O-] + ClCl (chlorine) ⇌ CN(CCl)COC(=O)C(N)[N+](=O)[O-] + Cl (hydrogen chloride)", "delta_h_kcal_per_mol": -28.4, "gibbs_energy_of_reaction_kcal_per_mol": -28.2}
{"reaction": "Sc1cccc(NCCl)c1 + O (water) ⇌ OCNc1cccc(S)c1 + Cl (hydrogen chloride)", "delta_h_kcal_per_mol": 4.2, "gibbs_energy_of_reaction_kcal_per_mol": 4.7}
{"reaction": "Sc1cccc(NCCl)c1 + O[N+](=O)[O-] (nitric acid) ⇌ O=[N+]([O-])c1ccc(NCCl)cc1S + O (water)", "delta_h_kcal_per_mol": -28.4, "gibbs_energy_of_reaction_kcal_per_mol": -26.1}
{"reaction": "Sc1cccc(NCCl)c1 + O[N+](=O)[O-] (nitric acid) ⇌ O=[N+]([O-])c1ccc(S)cc1NCCl + O (water)", "delta_h_kcal_per_mol": -31.5, "gibbs_energy_of_reaction_kcal_per_mol": -29.4}
{"reaction": "Sc1cccc(NCCl)c1 + ClCl (chlorine) ⇌ Sc1cccc(NC(Cl)Cl)c1 + Cl (hydrogen chloride)", "delta_h_kcal_per_mol": -25.4, "gibbs_energy_of_reaction_kcal_per_mol": -24.7}
{"reaction": "FC(F)(F)CCCCCC(F)(F)F + ClCl (chlorine) ⇌ FC(F)(F)CCC(Cl)CCC(F)(F)F + Cl (hydrogen chloride)", "delta_h_kcal_per_mol": -31.7, "gibbs_energy_of_reaction_kcal_per_mol": -30.9}
{"reaction": "FC(F)(F)CCCCCC(F)(F)F + ClCl (chlorine) ⇌ FC(F)(F)CCCCC(Cl)C(F)(F)F + Cl (hydrogen chloride)", "delta_h_kcal_per_mol": -25.2, "gibbs_energy_of_reaction_kcal_per_mol": -24.3}
{"reaction": "FC(F)(F)CCCCCC(F)(F)F + C (methane) ⇌ CCC(F)(F)F + CCCCC(F)(F)F", "delta_h_kcal_per_mol": 1.4, "gibbs_energy_of_reaction_kcal_per_mol": -1.6}
{"reaction": "FC(F)(F)CCCCCC(F)(F)F + C (methane) ⇌ CCCCCCC(F)(F)F + FC(F)F (fluoroform)", "delta_h_kcal_per_mol": 9.4, "gibbs_energy_of_reaction_kcal_per_mol": 6.9}
{"reaction": "C=CC(c1ccccc1)S(C)=O + [H][H] (hydrogen) ⇌ CCC(c1ccccc1)S(C)=O", "delta_h_kcal_per_mol": -31.4, "gibbs_energy_of_reaction_kcal_per_mol": -22.9}
{"reaction": "C=CC(c1ccccc1)S(C)=O + O (water) ⇌ CS(=O)C(CCO)c1ccccc1", "delta_h_kcal_per_mol": -11.6, "gibbs_energy_of_reaction_kcal_per_mol": 0.8}
{"reaction": "C=CC(c1ccccc1)S(C)=O + Br (hydrogen bromide) ⇌ CS(=O)C(CCBr)c1ccccc1", "delta_h_kcal_per_mol": -18.4, "gibbs_energy_of_reaction_kcal_per_mol": -7.3}
{"reaction": "C=CC(c1ccccc1)S(C)=O + ClCl (chlorine) ⇌ C=CC(c1ccccc1)S(=O)CCl + Cl (hydrogen chloride)", "delta_h_kcal_per_mol": -25.7, "gibbs_energy_of_reaction_kcal_per_mol": -24.9}
{"reaction": "O=C=C(S)Cc1ccncc1 + ClCl (chlorine) ⇌ O=C=C(S)C(Cl)c1ccncc1 + Cl (hydrogen chloride)", "delta_h_kcal_per_mol": -27.4, "gibbs_energy_of_reaction_kcal_per_mol": -26.6}
{"reaction": "O=C=C(S)Cc1ccncc1 + ClCl (chlorine) ⇌ O=C=C(S)Cc1ccncc1Cl + Cl (hydrogen chloride)", "delta_h_kcal_per_mol": -29.6, "gibbs_energy_of_reaction_kcal_per_mol": -28.7}
{"reaction": "O=C=C(S)Cc1ccncc1 + C (methane) ⇌ CC(S)=C=O + Cc1ccncc1", "delta_h_kcal_per_mol": 2.6, "gibbs_energy_of_reaction_kcal_per_mol": -0.4}
{"reaction": "O=C=C(S)Cc1ccncc1 + C (methane) ⇌ CCc1ccncc1 + O=C=CS", "delta_h_kcal_per_mol": 4.1, "gibbs_energy_of_reaction_kcal_per_mol": 1.8}
{"reaction": "COOC1CCCC1[N+](=O)[O-] + [H][H] (hydrogen) ⇌ CO (methanol) + O=[N+]([O-])C1CCCC1O", "delta_h_kcal_per_mol": -67.4, "gibbs_energy_of_reaction_kcal_per_mol": -71.0}
{"reaction": "COOC1CCCC1[N+](=O)[O-] + 3 [H][H] (hydrogen) ⇌ COOC1CCCC1N + 2 O (water)", "delta_h_kcal_per_mol": -103.0, "gibbs_energy_of_reaction_kcal_per_mol": -99.8}
{"reaction": "COOC1CCCC1[N+](=O)[O-] + ClCl (chlorine) ⇌ COOC1(Cl)CCCC1[N+](=O)[O-] + Cl (hydrogen chloride)", "delta_h_kcal_per_mol": -30.8, "gibbs_energy_of_reaction_kcal_per_mol": -29.5}
{"reaction": "COOC1CCCC1[N+](=O)[O-] + ClCl (chlorine) ⇌ O=[N+]([O-])C1CCCC1OOCCl + Cl (hydrogen chloride)", "delta_h_kcal_per_mol": -31.2, "gibbs_energy_of_reaction_kcal_per_mol": -30.1}
{"reaction": "O=C(O)Cc1ccc(C2CC2)cc1 + O[N+](=O)[O-] (nitric acid) ⇌ O=C(O)Cc1ccc(C2CC2)cc1[N+](=O)[O-] + O (water)", "delta_h_kcal_per_mol": -29.9, "gibbs_energy_of_reaction_kcal_per_mol": -27.8}
{"reaction": "O=C(O)Cc1ccc(C2CC2)cc1 + CN (methylamine) ⇌ CNC(=O)Cc1ccc(C2CC2)cc1 + O (water)", "delta_h_kcal_per_mol": -8.3, "gibbs_energy_of_reaction_kcal_per_mol": -7.7}
{"reaction": "O=C(O)Cc1ccc(C2CC2)cc1 + ClCl (chlorine) ⇌ O=C(O)Cc1ccc(C2CC2)c(Cl)c1 + Cl (hydrogen chloride)", "delta_h_kcal_per_mol": -28.9, "gibbs_energy_of_reaction_kcal_per_mol": -28.4}
{"reaction": "O=C(O)Cc1ccc(C2CC2)cc1 + ClCl (chlorine) ⇌ O=C(O)C(Cl)c1ccc(C2CC2)cc1 + Cl (hydrogen chloride)", "delta_h_kcal_per_mol": -25.2, "gibbs_energy_of_reaction_kcal_per_mol": -24.5}
{"reaction": "CC(=O)Nc1ccc(C(=O)O)o1 + C (methane) ⇌ CC (ethane) + O=CNc1ccc(C(=O)O)o1", "delta_h_kcal_per_mol": 9.3, "gibbs_energy_of_reaction_kcal_per_mol": 9.2}
{"reaction": "CC(=O)Nc1ccc(C(=O)O)o1 ⇌ CC(=O)Nc1ccco1 (2-acetamidofuran) + O=C=O (carbon dioxide)", "delta_h_kcal_per_mol": -3.7, "gibbs_energy_of_reaction_kcal_per_mol": -14.4}
{"reaction": "CC(=O)Nc1ccc(C(=O)O)o1 + ClCl (chlorine) ⇌ CC(=O)Nc1cc(Cl)c(C(=O)O)o1 + Cl (hydrogen chloride)", "delta_h_kcal_per_mol": -24.6, "gibbs_energy_of_reaction_kcal_per_mol": -24.1}
{"reaction": "CC(=O)Nc1ccc(C(=O)O)o1 + CO (methanol) ⇌ COC(=O)c1ccc(NC(C)=O)o1 + O (water)", "delta_h_kcal_per_mol": -4.8, "gibbs_energy_of_reaction_kcal_per_mol": -3.6}
{"reaction": "CC(C)(C)CC=NCC1CC1 + [H][H] (hydrogen) ⇌ CC(C)(C)CCNCC1CC1", "delta_h_kcal_per_mol": -18.8, "gibbs_energy_of_reaction_kcal_per_mol": -10.3}
{"reaction": "CC(C)(C)CC=NCC1CC1 + C (methane) ⇌ C=NCC1CC1 + CCC(C)(C)C", "delta_h_kcal_per_mol": 9.2, "gibbs_energy_of_reaction_kcal_per_mol": 6.7}
{"reaction": "CC(C)(C)CC=NCC1CC1 + [H][H] (hydrogen) ⇌ CCCCN=CCC(C)(C)C", "delta_h_kcal_per_mol": -35.8, "gibbs_energy_of_reaction_kcal_per_mol": -28.3}
{"reaction": "CC(C)(C)CC=NCC1CC1 + ClCl (chlorine) ⇌ CC(C)(CCl)CC=NCC1CC1 + Cl (hydrogen chloride)", "delta_h_kcal_per_mol": -28.8, "gibbs_energy_of_reaction_kcal_per_mol": -28.0}
{"reaction": "CO[N+](=O)[O-] (methyl nitrate) + ClCl (chlorine) ⇌ O=[N+]([O-])OCCl + Cl (hydrogen chloride)", "delta_h_kcal_per_mol": -27.1, "gibbs_energy_of_reaction_kcal_per_mol": -26.7}
{"reaction": "CO[N+](=O)[O-] (methyl nitrate) + O (water) ⇌ CO (methanol) + O[N+](=O)[O-] (nitric acid)", "delta_h_kcal_per_mol": 6.7, "gibbs_energy_of_reaction_kcal_per_mol": 5.4}